Calculated positions (Å), a relaxed molecule. Atoms in the order of the SMILES, hydrogens last

Positions:
O1 -3.279 0.968 2.215
N2 -2.427 0.589 1.418
O3 -2.637 -0.168 0.481
C4 -1.091 1.102 1.647
C5 -0.003 0.781 0.936
C6 0.155 -0.104 -0.200
C7 1.368 -0.292 -0.735
C8 1.643 -1.179 -1.898
F9 0.489 -1.769 -2.362
H10 -1.076 1.778 2.485
H11 0.903 1.270 1.278
H12 -0.707 -0.607 -0.606
H13 2.236 0.216 -0.323
H14 2.084 -0.609 -2.718
H15 2.339 -1.972 -1.619

SMILES: O=[N+]([O-])/C=C\C=C\CF